Conformers of C=C[C@H](S)S/C=C\c1ccc(C(F)(F)F)cc1 (computed, gas phase, atoms numbered as in the SMILES, hydrogens last, ±0.004 eV)

conformer: shape | energy above the lowest (eV)
- 1: C1-C2-C3-S4 -123°; C2-C3-S4-H22 -174°; C2-C3-S5-C6 -67°; C3-S5-C6-C7 -169°; C6-C7-C8-C9 -16° | 0.000
- 2: C1-C2-C3-S4 9°; C2-C3-S4-H22 -170°; C2-C3-S5-C6 63°; C3-S5-C6-C7 166°; C6-C7-C8-C9 -156° | 0.014
- 3: C1-C2-C3-S4 -121°; C2-C3-S4-H22 67°; C2-C3-S5-C6 -171°; C3-S5-C6-C7 165°; C6-C7-C8-C9 -156° | 0.034
- 4: C1-C2-C3-S4 -111°; C2-C3-S4-H22 -169°; C2-C3-S5-C6 67°; C3-S5-C6-C7 -178°; C6-C7-C8-C9 -165° | 0.049
- 5: C1-C2-C3-S4 8°; C2-C3-S4-H22 69°; C2-C3-S5-C6 -161°; C3-S5-C6-C7 164°; C6-C7-C8-C9 25° | 0.049